Conformers, calculated (gas phase, atoms numbered as in the SMILES, hydrogens last, from a machine-learned potential, ±0.1 kcal/mol)

C=CCBN:

conformer: shape, energy above the lowest (kcal/mol)
1: C1-C2-C3-B4 -99°; C2-C3-B4-N5 14°; C3-B4-N5-H12 0°, 0.00
2: C1-C2-C3-B4 -116°; C2-C3-B4-N5 128°; C3-B4-N5-H12 -180°, 1.33
3: C1-C2-C3-B4 -109°; C2-C3-B4-N5 -110°; C3-B4-N5-H12 178°, 1.85

C=CCBOc1ccccc1:

1: C1-C2-C3-B4 -122°; C2-C3-B4-O5 -9°; C3-B4-O5-C6 -177°; B4-O5-C6-C7 49°, 0.00
2: C1-C2-C3-B4 -108°; C2-C3-B4-O5 118°; C3-B4-O5-C6 -175°; B4-O5-C6-C7 50°, 0.19
3: C1-C2-C3-B4 118°; C2-C3-B4-O5 -136°; C3-B4-O5-C6 -176°; B4-O5-C6-C7 51°, 0.25
4: C1-C2-C3-B4 114°; C2-C3-B4-O5 -113°; C3-B4-O5-C6 2°; B4-O5-C6-C7 -111°, 0.61
5: C1-C2-C3-B4 120°; C2-C3-B4-O5 -146°; C3-B4-O5-C6 -1°; B4-O5-C6-C7 110°, 0.94

C=CCBS(C)(=O)=O:

1: C1-C2-C3-B4 -70°; C2-C3-B4-S5 113°; C3-B4-S5-C6 -153°, 0.00
2: C1-C2-C3-B4 -118°; C2-C3-B4-S5 155°; C3-B4-S5-C6 -172°, 3.68